## Tautomers, calculated (gas phase, 298.15 K, machine-learned potential, ±0.6 kcal/mol)

tautomer A	tautomer B	ΔH (A to B) (kcal/mol)	ΔG (A to B) (kcal/mol)
C#CC=C(O)c1cccc(C2CC2)c1	C#CCC(=O)c1cccc(C2CC2)c1	-2.8	-3.0
CCC1=CNC(=Cc2ccccc2)N=C1	CCc1cnc(Cc2ccccc2)nc1	-20.0	-20.0
COC(O)=CC=CC(=O)CC(=O)O	COC(=O)CC=CC(=O)CC(=O)O	-17.7	-17.8
COC(=O)C=CC=C(O)C=C(O)O	COC(=O)CC=CC(=O)CC(=O)O	-20.3	-20.8
COC(=O)C=CC=C(O)CC(=O)O	COC(=O)CC=CC(=O)CC(=O)O	-2.4	-2.9
COC(O)=CC=CC(=O)C=C(O)O	COC(=O)CC=CC(=O)CC(=O)O	-23.9	-25.4